# Proton affinities of COCO[SiH2]c1ccc(OC)cc1 (calculated, gas phase, 298.15 K, from a machine-learned potential, ±0.6 kcal/mol)

| ion formed | atom | proton affinity (kcal/mol) |
| --- | --- | --- |
| COc1ccc([SiH2]OC[OH+]C)cc1 | O | 203.2 |
| COC[OH+][SiH2]c1ccc(OC)cc1 | O | 200.1 |
| COCO[SiH2]c1ccc([OH+]C)cc1 | O | 187.1 |